## Calculated conformers of O=C(Nc1cnnc2[nH]cnc12)c1ccnnn1 (isolated molecules, atoms numbered as in the SMILES, hydrogens last, from a machine-learned potential, ±0.1 kcal/mol)

conformer: shape | energy above the lowest (kcal/mol)
- 1: O1-C2-N3-C4 0°; C2-N3-C4-C5 0°; O1-C2-C13-C14 0° | 0.00
- 2: O1-C2-N3-C4 0°; C2-N3-C4-C5 135°; O1-C2-C13-C14 4° | 5.01